Bonds broken and formed (calculated, isolated molecules, 298.15 K, bond dissociation enthalpies in kcal/mol, ±0.5 kcal/mol)

CC(C)C(N)(C#N)CCF + ClCl → CC(C)(Cl)C(N)(C#N)CCF + Cl; broken C-H in CC(C)C(N)(C#N)CCF 98.3, Cl-Cl in ClCl 57.8; formed C-Cl in CC(C)(Cl)C(N)(C#N)CCF 83.6, H-Cl in Cl 103.0; ΔH 156.1 - 186.6 = -30.5 kcal/mol